## Bond dissociation enthalpy by substituent (calculated, isolated molecules, 298.15 K, machine-learned potential, ±2 kJ/mol)

substituent: molecule, product, bond dissociation enthalpy (kJ/mol)
H: COC(=O)c1cccc(Cl)c1, COC(=O)c1[c]ccc(Cl)c1 + [H], 479.1
acetoxy: CC(=O)OCOC(=O)c1cccc(Cl)c1, CC(=O)OCOC(=O)c1[c]ccc(Cl)c1 + [H], 480.3
vinyl: C=CCOC(=O)c1cccc(Cl)c1, C=CCOC(=O)c1[c]ccc(Cl)c1 + [H], 478.9
benzyl: O=C(OCCc1ccccc1)c1cccc(Cl)c1, O=C(OCCc1ccccc1)c1[c]ccc(Cl)c1 + [H], 479.8
ethynyl: C#CCOC(=O)c1cccc(Cl)c1, C#CCOC(=O)c1[c]ccc(Cl)c1 + [H], 480.0
dimethylamino: CN(C)COC(=O)c1cccc(Cl)c1, CN(C)COC(=O)c1[c]ccc(Cl)c1 + [H], 479.3
mercapto: O=C(OCS)c1cccc(Cl)c1, O=C(OCS)c1[c]ccc(Cl)c1 + [H], 479.4
hydroxy: O=C(OCO)c1cccc(Cl)c1, O=C(OCO)c1[c]ccc(Cl)c1 + [H], 479.6
methoxy: COCOC(=O)c1cccc(Cl)c1, COCOC(=O)c1[c]ccc(Cl)c1 + [H], 480.4
tert-butyl: CC(C)(C)COC(=O)c1cccc(Cl)c1, CC(C)(C)COC(=O)c1[c]ccc(Cl)c1 + [H], 478.8
amino: NCOC(=O)c1cccc(Cl)c1, NCOC(=O)c1[c]ccc(Cl)c1 + [H], 483.4
hydroxymethyl: O=C(OCCO)c1cccc(Cl)c1, O=C(OCCO)c1[c]ccc(Cl)c1 + [H], 478.5
phenyl: O=C(OCc1ccccc1)c1cccc(Cl)c1, O=C(OCc1ccccc1)c1[c]ccc(Cl)c1 + [H], 479.3
bromo: O=C(OCBr)c1cccc(Cl)c1, O=C(OCBr)c1[c]ccc(Cl)c1 + [H], 479.6
formyl: O=CCOC(=O)c1cccc(Cl)c1, O=CCOC(=O)c1[c]ccc(Cl)c1 + [H], 479.3
methoxycarbonyl: COC(=O)COC(=O)c1cccc(Cl)c1, COC(=O)COC(=O)c1[c]ccc(Cl)c1 + [H], 479.5
aminomethyl: NCCOC(=O)c1cccc(Cl)c1, NCCOC(=O)c1[c]ccc(Cl)c1 + [H], 478.3
chloro: O=C(OCCl)c1cccc(Cl)c1, O=C(OCCl)c1[c]ccc(Cl)c1 + [H], 480.2
isopropyl: CC(C)COC(=O)c1cccc(Cl)c1, CC(C)COC(=O)c1[c]ccc(Cl)c1 + [H], 478.6
methylthio: CSCOC(=O)c1cccc(Cl)c1, CSCOC(=O)c1[c]ccc(Cl)c1 + [H], 481.3